Bond dissociation enthalpies (calculated, gas phase, 298.15 K, some bonds left out, machine-learned potential, ±2 kJ/mol)

CC(=O)OC(O)C(=O)OCS:

bond,radicals formed,bond dissociation enthalpy (kJ/mol)
C-O,CC([O])=O + O=C([CH]O)OCS,316.4
C-O,CC(=O)OC(O)C([O])=O + [CH2]S,352.6
S-H,CC(=O)OC(O)C(=O)OC[S] + [H] (hydrogen atom),367.5
C-C,CC(=O)O[CH]O + O=[C]OCS,368.3
C-H,CC(=O)O[C](O)C(=O)OCS + [H] (hydrogen atom),372.4
C-O,CC(=O)O[CH]C(=O)OCS + [OH] (hydroxyl radical),384.5
C-C,[CH3] (methyl radical) + O=[C]OC(O)C(=O)OCS,398.1
C-H,CC(=O)OC(O)C(=O)O[CH]S + [H] (hydrogen atom),408.5
C-O,C[C]=O (acetyl radical) + [O]C(O)C(=O)OCS,412.4
C-H,[CH2]C(=O)OC(O)C(=O)OCS + [H] (hydrogen atom),413.2
C-O,CC(=O)OC(O)[C]=O + [O]CS,415.9
O-H,CC(=O)OC([O])C(=O)OCS + [H] (hydrogen atom),452.9

CC(=O)OCOC(=O)C(O)C#N:

bond,radicals formed,bond dissociation enthalpy (kJ/mol)
C-C,CC(=O)OCO[C]=O + N#C[CH]O,323.2
C-H,CC(=O)OCOC(=O)[C](O)C#N + [H] (hydrogen atom),343.9
C-O,CC(=O)OCOC(=O)[CH]C#N + [OH] (hydroxyl radical),344.9
C-O,CC([O])=O + [CH2]OC(=O)C(O)C#N,376.7
C-O,[CH2]OC(C)=O + N#CC(O)C([O])=O,396.7
C-O,C[C]=O (acetyl radical) + N#CC(O)C(=O)OC[O],403.4
C-C,[CH3] (methyl radical) + N#CC(O)C(=O)OCO[C]=O,404.4
C-C,CC(=O)OCOC(=O)[CH]O + [C]#N,411.6
C-H,[CH2]C(=O)OCOC(=O)C(O)C#N + [H] (hydrogen atom),412.4
C-O,CC(=O)OC[O] + N#CC(O)[C]=O,413.0
C-H,CC(=O)O[CH]OC(=O)C(O)C#N + [H] (hydrogen atom),424.5
O-H,CC(=O)OCOC(=O)C([O])C#N + [H] (hydrogen atom),471.4

CC(=O)OCOC(=O)C(O)C(=O)O:

bond,radicals formed,bond dissociation enthalpy (kJ/mol)
C-C,CC(=O)OCOC(=O)[CH]O + O=[C]O,313.0
C-C,CC(=O)OCO[C]=O + O=C(O)[CH]O,313.3
C-H,CC(=O)OCOC(=O)[C](O)C(=O)O + [H] (hydrogen atom),331.3
C-O,CC(=O)OCOC(=O)[CH]C(=O)O + [OH] (hydroxyl radical),365.2
C-O,CC([O])=O + [CH2]OC(=O)C(O)C(=O)O,380.1
C-O,[CH2]OC(C)=O + [O]C(=O)C(O)C(=O)O,389.4
C-C,[CH3] (methyl radical) + O=[C]OCOC(=O)C(O)C(=O)O,407.7
C-O,CC(=O)OC[O] + O=[C]C(O)C(=O)O,407.8
C-O,C[C]=O (acetyl radical) + [O]COC(=O)C(O)C(=O)O,408.7
C-H,[CH2]C(=O)OCOC(=O)C(O)C(=O)O + [H] (hydrogen atom),421.1
C-H,CC(=O)O[CH]OC(=O)C(O)C(=O)O + [H] (hydrogen atom),432.3
C-O,CC(=O)OCOC(=O)C(O)[C]=O + [OH] (hydroxyl radical),458.0
O-H,CC(=O)OCOC(=O)C(O)C([O])=O + [H] (hydrogen atom),470.6
O-H,CC(=O)OCOC(=O)C([O])C(=O)O + [H] (hydrogen atom),479.4

CC(=O)OCOC(=O)C(O)C(C)(C)C:

bond,radicals formed,bond dissociation enthalpy (kJ/mol)
C-C,CC(=O)OCOC(=O)[CH]O + C[C](C)C (tert-butyl radical),308.1
C-H,CC(=O)OCOC(=O)[C](O)C(C)(C)C + [H] (hydrogen atom),355.0
C-C,C[C](C)C(O)C(=O)OCOC(C)=O + [CH3] (methyl radical),365.3
C-O,CC(=O)OCOC(=O)[CH]C(C)(C)C + [OH] (hydroxyl radical),378.5
C-O,CC([O])=O + [CH2]OC(=O)C(O)C(C)(C)C,378.6
C-C,CC(=O)OCO[C]=O + CC(C)(C)[CH]O,379.9
C-C,[CH3] (methyl radical) + CC(C)(C)C(O)C(=O)OCO[C]=O,402.1
C-O,CC(=O)OC[O] + CC(C)(C)C(O)[C]=O,406.0
C-O,C[C]=O (acetyl radical) + CC(C)(C)C(O)C(=O)OC[O],406.0
C-H,[CH2]C(=O)OCOC(=O)C(O)C(C)(C)C + [H] (hydrogen atom),413.0
C-H,CC(=O)O[CH]OC(=O)C(O)C(C)(C)C + [H] (hydrogen atom),425.5
C-H,[CH2]C(C)(C)C(O)C(=O)OCOC(C)=O + [H] (hydrogen atom),427.1
O-H,CC(=O)OCOC(=O)C([O])C(C)(C)C + [H] (hydrogen atom),457.8

CC(=O)OCOC(=O)C(O)C(C)C:

bond,radicals formed,bond dissociation enthalpy (kJ/mol)
C-C,CC(=O)OCOC(=O)[CH]O + C[CH]C (isopropyl radical),315.5
C-H,CC(=O)OCOC(=O)[C](O)C(C)C + [H] (hydrogen atom),346.3
C-C,C[CH]C(O)C(=O)OCOC(C)=O + [CH3] (methyl radical),375.6
C-O,CC([O])=O + [CH2]OC(=O)C(O)C(C)C,375.8
C-O,CC(=O)OCOC(=O)[CH]C(C)C + [OH] (hydroxyl radical),381.3
C-C,CC(=O)OCO[C]=O + CC(C)[CH]O,381.7
C-O,[CH2]OC(C)=O + CC(C)C(O)C([O])=O,385.8
C-C,[CH3] (methyl radical) + CC(C)C(O)C(=O)OCO[C]=O,401.2
C-O,C[C]=O (acetyl radical) + CC(C)C(O)C(=O)OC[O],403.2
C-H,C[C](C)C(O)C(=O)OCOC(C)=O + [H] (hydrogen atom),408.3
C-O,CC(=O)OC[O] + CC(C)C(O)[C]=O,409.4
C-H,[CH2]C(=O)OCOC(=O)C(O)C(C)C + [H] (hydrogen atom),412.4
C-H,CC(=O)O[CH]OC(=O)C(O)C(C)C + [H] (hydrogen atom),426.6
C-H,[CH2]C(C)C(O)C(=O)OCOC(C)=O + [H] (hydrogen atom),427.6
O-H,CC(=O)OCOC(=O)C([O])C(C)C + [H] (hydrogen atom),461.2

CC(=O)OCOC(=O)C(O)C1CC1:

bond,radicals formed,bond dissociation enthalpy (kJ/mol)
C-H,CC(=O)OCOC(=O)[C](O)C1CC1 + [H] (hydrogen atom),341.7
C-C,CC(=O)OCOC(=O)[CH]O + [CH]1CC1,360.5
C-O,CC(=O)OCOC(=O)[CH]C1CC1 + [OH] (hydroxyl radical),362.5
C-C,CC(=O)OCO[C]=O + O[CH]C1CC1,375.8
C-O,CC([O])=O + [CH2]OC(=O)C(O)C1CC1,377.8
C-C,[CH3] (methyl radical) + O=[C]OCOC(=O)C(O)C1CC1,399.8
C-O,C[C]=O (acetyl radical) + [O]COC(=O)C(O)C1CC1,405.7
C-O,CC(=O)OC[O] + O=[C]C(O)C1CC1,412.5
C-H,[CH2]C(=O)OCOC(=O)C(O)C1CC1 + [H] (hydrogen atom),417.2
C-H,CC(=O)O[CH]OC(=O)C(O)C1CC1 + [H] (hydrogen atom),424.8
C-H,CC(=O)OCOC(=O)C(O)[C]1CC1 + [H] (hydrogen atom),455.1
C-H,CC(=O)OCOC(=O)C(O)C1[CH]C1 + [H] (hydrogen atom),456.8
O-H,CC(=O)OCOC(=O)C([O])C1CC1 + [H] (hydrogen atom),464.8

CC(=O)OCOC(=O)C(O)C=O:

bond,radicals formed,bond dissociation enthalpy (kJ/mol)
C-C,CC(=O)OCOC(=O)[CH]O + [CH]=O (formyl radical),280.3
C-C,CC(=O)OCO[C]=O + O=C[CH]O,295.0
C-H,CC(=O)OCOC(=O)[C](O)C=O + [H] (hydrogen atom),324.1
C-O,CC(=O)OCOC(=O)[CH]C=O + [OH] (hydroxyl radical),358.9
C-O,CC([O])=O + [CH2]OC(=O)C(O)C=O,379.3
C-H,CC(=O)OCOC(=O)C(O)[C]=O + [H] (hydrogen atom),380.1
C-O,[CH2]OC(C)=O + [O]C(=O)C(O)C=O,385.9
C-O,CC(=O)OC[O] + O=[C]C(O)C=O,402.9
C-C,[CH3] (methyl radical) + O=[C]OCOC(=O)C(O)C=O,404.7
C-O,C[C]=O (acetyl radical) + [O]COC(=O)C(O)C=O,407.9
C-H,[CH2]C(=O)OCOC(=O)C(O)C=O + [H] (hydrogen atom),413.6
C-H,CC(=O)O[CH]OC(=O)C(O)C=O + [H] (hydrogen atom),427.7
O-H,CC(=O)OCOC(=O)C([O])C=O + [H] (hydrogen atom),463.1

CC(=O)OCOC(=O)C(O)CN:

bond,radicals formed,bond dissociation enthalpy (kJ/mol)
C-C,CC(=O)OCOC(=O)[CH]O + [CH2]N,297.4
C-H,CC(=O)OCOC(=O)[C](O)CN + [H] (hydrogen atom),353.0
C-N,[CH2]C(O)C(=O)OCOC(C)=O + [NH2] (amino radical),370.0
C-C,CC(=O)OCO[C]=O + NC[CH]O,371.6
C-O,CC([O])=O + [CH2]OC(=O)C(O)CN,376.9
C-O,[CH2]OC(C)=O + NCC(O)C([O])=O,378.8
C-O,CC(=O)OCOC(=O)[CH]CN + [OH] (hydroxyl radical),382.8
C-C,[CH3] (methyl radical) + NCC(O)C(=O)OCO[C]=O,401.4
C-H,CC(=O)OCOC(=O)C(O)[CH]N + [H] (hydrogen atom),402.2
C-O,C[C]=O (acetyl radical) + NCC(O)C(=O)OC[O],403.3
C-O,CC(=O)OC[O] + NCC(O)[C]=O,409.4
C-H,[CH2]C(=O)OCOC(=O)C(O)CN + [H] (hydrogen atom),415.9
C-H,CC(=O)O[CH]OC(=O)C(O)CN + [H] (hydrogen atom),428.9
N-H,CC(=O)OCOC(=O)C(O)C[NH] + [H] (hydrogen atom),429.4
O-H,CC(=O)OCOC(=O)C([O])CN + [H] (hydrogen atom),461.6